Deprotonation enthalpies, computed (gas phase, 298.15 K, ±2 kJ/mol)

C=CC(C)CCC(C)=O:

ion formed	atom	deprotonation enthalpy (kJ/mol)
C=CC(C)C[CH-]C(C)=O	C	1523
C=CC(C)CCC([CH2-])=O	C	1533

C=CC(C)CCC(N)=O:

ion formed	atom	deprotonation enthalpy (kJ/mol)
C=CC(C)CCC([NH-])=O	N	1501
C=CC(C)C[CH-]C(N)=O	C	1563